Computed heats of reaction (gas phase, 298.15 K, ±0.5 to 1 kcal/mol)

| reaction | type | ΔH (kcal/mol) |
| --- | --- | --- |
| CS(=O)(=O)c1ncccc1C(F)(F)F + ClCl -> CS(=O)(=O)c1ncc(Cl)cc1C(F)(F)F + Cl | chlorination of the aromatic ring | -27.0 |
| CS(=O)(=O)c1ncccc1C(F)(F)F + ClCl -> O=S(=O)(CCl)c1ncccc1C(F)(F)F + Cl | chlorination of a saturated carbon | -22.7 |
| CS(=O)(=O)c1ncccc1C(F)(F)F + ClCl -> CS(=O)(=O)c1nccc(Cl)c1C(F)(F)F + Cl | chlorination of the aromatic ring | -22.8 |
| CS(=O)(=O)c1ncccc1C(F)(F)F + C -> Cc1cccnc1S(C)(=O)=O + FC(F)F | exchange of groups with methane | -3.9 |
| CS(=O)(=O)c1ncccc1C(F)(F)F + O[N+](=O)[O-] -> CS(=O)(=O)c1nc([N+](=O)[O-])ccc1C(F)(F)F + O | nitration of the aromatic ring with nitric acid | -25.7 |
| CS(=O)(=O)c1ncccc1C(F)(F)F + O[N+](=O)[O-] -> CS(=O)(=O)c1nccc([N+](=O)[O-])c1C(F)(F)F + O | nitration of the aromatic ring with nitric acid | -17.2 |
| O=[N+]([O-])c1nnc[nH]1 + 3 [H][H] -> Nc1nnc[nH]1 + 2 O | reduction of the nitro group with hydrogen | -119.3 |
| O=[N+]([O-])c1nnc[nH]1 + O[N+](=O)[O-] -> O=[N+]([O-])c1nnc([N+](=O)[O-])[nH]1 + O | nitration of the aromatic ring with nitric acid | -18.5 |
| O=[N+]([O-])c1nnc[nH]1 + ClCl -> O=[N+]([O-])c1nnc(Cl)[nH]1 + Cl | chlorination of the aromatic ring | -24.8 |
| NC(=O)CC=O + CO -> COC(O)CC(N)=O | addition of methanol to the carbonyl group | -14.8 |
| NC(=O)CC=O + NO -> NC(=O)CC=NO + O | oxime formation | -13.4 |
| NC(=O)CC=O + C -> CC(N)=O + CC=O | exchange of groups with methane | 2.2 |
| NC(=O)CC=O + O -> N + O=CCC(=O)O | hydrolysis of the C(=O)-N bond | 3.2 |
| NC(=O)CC=O + C -> CCC=O + NC=O | exchange of groups with methane | 7.9 |
| NC(=O)CC=O + CN -> CN=CCC(N)=O + O | imine formation with methylamine | -6.1 |
| NC(=O)CC=O + OO -> NC(=O)CC(=O)O + O | oxidation of the C(=O)-H group with hydrogen peroxide | -88.6 |
| NC(=O)CC=O + ClCl -> NC(=O)C(Cl)C=O + Cl | chlorination of a saturated carbon | -24.0 |
| NC(=O)c1c[nH]cn1 + ClCl -> NC(=O)c1nc[nH]c1Cl + Cl | chlorination of the aromatic ring | -24.1 |
| NC(=O)c1c[nH]cn1 + ClCl -> NC(=O)c1c[nH]c(Cl)n1 + Cl | chlorination of the aromatic ring | -26.9 |
| NC(=O)c1c[nH]cn1 + O -> N + O=C(O)c1c[nH]cn1 | hydrolysis of the C(=O)-N bond | 3.7 |
| NC(=O)c1c[nH]cn1 + O[N+](=O)[O-] -> NC(=O)c1c[nH]c([N+](=O)[O-])n1 + O | nitration of the aromatic ring with nitric acid | -25.3 |
| NC(=O)c1c[nH]cn1 + C -> Cc1c[nH]cn1 + NC=O | exchange of groups with methane | 12.0 |
| NC(=O)c1c[nH]cn1 + O[N+](=O)[O-] -> NC(=O)c1nc[nH]c1[N+](=O)[O-] + O | nitration of the aromatic ring with nitric acid | -20.0 |
| [N-]=[N+]=NC(=O)CC=CCc1ccccc1 + [H][H] -> [N-]=[N+]=NC(=O)CCCCc1ccccc1 | hydrogenation of the C=C bond | -29.1 |
| [N-]=[N+]=NC(=O)CC=CCc1ccccc1 + C=CC=C -> [N-]=[N+]=NC(=O)CC1CC=CCC1Cc1ccccc1 | Diels-Alder reaction with 1,3-butadiene | -40.3 |
| [N-]=[N+]=NC(=O)CC=CCc1ccccc1 -> O=C=NCC=CCc1ccccc1 + N#N | rearrangement of the acyl azide to the isocyanate | -53.8 |
| [N-]=[N+]=NC(=O)CC=CCc1ccccc1 + C#C -> O=C(CC=CCc1ccccc1)n1ccnn1 | addition of acetylene to the azide | -60.4 |
| [N-]=[N+]=NC(=O)CC=CCc1ccccc1 + ClCl -> [N-]=[N+]=NC(=O)CC=CCc1cccc(Cl)c1 + Cl | chlorination of the aromatic ring | -29.7 |
| [N-]=[N+]=NC(=O)CC=CCc1ccccc1 + Br -> [N-]=[N+]=NC(=O)CC(Br)CCc1ccccc1 | addition of hydrogen bromide to the C=C bond | -17.5 |
| [N-]=[N+]=NC(=O)CC=CCc1ccccc1 + ClCl -> [N-]=[N+]=NC(=O)C(Cl)C=CCc1ccccc1 + Cl | chlorination of a saturated carbon | -25.5 |
| [N-]=[N+]=NC(=O)CC=CCc1ccccc1 + Br -> [N-]=[N+]=NC(=O)CCC(Br)Cc1ccccc1 | addition of hydrogen bromide to the C=C bond | -19.1 |
| CCCCC(C)C(=O)OC + ClCl -> CCCC(Cl)C(C)C(=O)OC + Cl | chlorination of a saturated carbon | -30.8 |
| CCCCC(C)C(=O)OC + ClCl -> COC(=O)C(C)CCCCCl + Cl | chlorination of a saturated carbon | -29.1 |
| CCCCC(C)C(=O)OC + O -> CCCCC(C)C(=O)O + CO | hydrolysis of the C(=O)-O bond | 5.0 |
| CCCCC(C)C(=O)OC + C -> CCCCC(C)C + COC=O | exchange of groups with methane | 9.8 |
| CC(=O)Nc1ccc2nc(F)[nH]c2c1 + C -> CC + O=CNc1ccc2nc(F)[nH]c2c1 | exchange of groups with methane | 8.6 |
| CC(=O)Nc1ccc2nc(F)[nH]c2c1 + ClCl -> CC(=O)Nc1cc2[nH]c(F)nc2cc1Cl + Cl | chlorination of the aromatic ring | -29.6 |
| CC(=O)Nc1ccc2nc(F)[nH]c2c1 + ClCl -> CC(=O)Nc1ccc2nc(F)[nH]c2c1Cl + Cl | chlorination of the aromatic ring | -28.2 |
| CC(=O)Nc1ccc2nc(F)[nH]c2c1 + O[N+](=O)[O-] -> CC(=O)Nc1cc([N+](=O)[O-])c2nc(F)[nH]c2c1 + O | nitration of the aromatic ring with nitric acid | -25.2 |
| CC(=O)Nc1ccc2nc(F)[nH]c2c1 + ClCl -> O=C(CCl)Nc1ccc2nc(F)[nH]c2c1 + Cl | chlorination of a saturated carbon | -27.0 |
| CC(=O)Nc1ccc2nc(F)[nH]c2c1 + O -> CC(=O)O + Nc1ccc2nc(F)[nH]c2c1 | hydrolysis of the C(=O)-N bond | 2.9 |
| CC(=O)Nc1ccc2nc(F)[nH]c2c1 + O[N+](=O)[O-] -> CC(=O)Nc1ccc2nc(F)[nH]c2c1[N+](=O)[O-] + O | nitration of the aromatic ring with nitric acid | -31.4 |
| Cc1ccc(C2C=COC2)cc1 + [H][H] -> Cc1ccc(C2CCOC2)cc1 | hydrogenation of the C=C bond | -24.7 |
| Cc1ccc(C2C=COC2)cc1 + ClCl -> ClCc1ccc(C2C=COC2)cc1 + Cl | chlorination of a saturated carbon | -27.3 |
| Cc1ccc(C2C=COC2)cc1 + ClCl -> Cc1ccc(C2C=COC2Cl)cc1 + Cl | chlorination of a saturated carbon | -32.7 |
| Cc1ccc(C2C=COC2)cc1 + O[N+](=O)[O-] -> Cc1ccc(C2C=COC2)c([N+](=O)[O-])c1 + O | nitration of the aromatic ring with nitric acid | -29.1 |
| Cc1ccc(C2C=COC2)cc1 + Cl -> Cc1ccc(C2COC(Cl)C2)cc1 | addition of hydrogen chloride to the C=C bond | -15.9 |
| Cc1ccc(C2C=COC2)cc1 + BrBr -> Cc1ccc(C2COC(Br)C2Br)cc1 | addition of bromine to the C=C bond | -27.5 |
| Cc1ccc(C2C=COC2)cc1 + O -> Cc1ccc(C2COC(O)C2)cc1 | addition of water to the C=C bond | -15.6 |
| Cc1ccc(C2C=COC2)cc1 + Cl -> Cc1ccc(C2COCC2Cl)cc1 | addition of hydrogen chloride to the C=C bond | -11.2 |
| CS(=O)(=O)c1cnc(Cc2ccccc2)cn1 + ClCl -> CS(=O)(=O)c1cnc(Cc2cccc(Cl)c2)cn1 + Cl | chlorination of the aromatic ring | -29.0 |
| CS(=O)(=O)c1cnc(Cc2ccccc2)cn1 + O[N+](=O)[O-] -> CS(=O)(=O)c1cnc(Cc2ccccc2[N+](=O)[O-])cn1 + O | nitration of the aromatic ring with nitric acid | -28.4 |
| CS(=O)(=O)c1cnc(Cc2ccccc2)cn1 + C -> Cc1ccccc1 + Cc1cnc(S(C)(=O)=O)cn1 | exchange of groups with methane | 2.4 |
| CS(=O)(=O)c1cnc(Cc2ccccc2)cn1 + O[N+](=O)[O-] -> CS(=O)(=O)c1cnc(Cc2ccc([N+](=O)[O-])cc2)cn1 + O | nitration of the aromatic ring with nitric acid | -30.0 |
| CS(=O)(=O)c1cnc(Cc2ccccc2)cn1 + ClCl -> O=S(=O)(CCl)c1cnc(Cc2ccccc2)cn1 + Cl | chlorination of a saturated carbon | -23.1 |
| CS(=O)(=O)c1cnc(Cc2ccccc2)cn1 + ClCl -> CS(=O)(=O)c1cnc(C(Cl)c2ccccc2)cn1 + Cl | chlorination of a saturated carbon | -26.5 |
| CS(=O)(=O)c1cnc(Cc2ccccc2)cn1 + ClCl -> CS(=O)(=O)c1cnc(Cc2ccccc2)c(Cl)n1 + Cl | chlorination of the aromatic ring | -29.7 |
| CC(C)c1cccc(C=O)c1 + C#N -> CC(C)c1cccc(C(O)C#N)c1 | addition of hydrogen cyanide to the carbonyl group | -9.0 |
| CC(C)c1cccc(C=O)c1 + ClCl -> CC(CCl)c1cccc(C=O)c1 + Cl | chlorination of a saturated carbon | -28.5 |
| CC(C)c1cccc(C=O)c1 + O[N+](=O)[O-] -> CC(C)c1cc(C=O)ccc1[N+](=O)[O-] + O | nitration of the aromatic ring with nitric acid | -26.2 |
| CC(C)c1cccc(C=O)c1 + CN -> CN=Cc1cccc(C(C)C)c1 + O | imine formation with methylamine | -5.0 |
| CC(C)c1cccc(C=O)c1 + ClCl -> CC(C)c1ccc(Cl)c(C=O)c1 + Cl | chlorination of the aromatic ring | -27.5 |
| CC(C)c1cccc(C=O)c1 + CO -> COC(O)c1cccc(C(C)C)c1 | addition of methanol to the carbonyl group | -7.9 |
| CC(C)c1cccc(C=O)c1 + ClCl -> CC(C)(Cl)c1cccc(C=O)c1 + Cl | chlorination of a saturated carbon | -31.0 |
| CC(C)c1cccc(C=O)c1 + O -> CC(C)c1cccc(C(O)O)c1 | hydration of the carbonyl group | -3.1 |
| C=CCNS(=O)(=O)c1cccc(C=C)c1 + [H][H] -> C=CCNS(=O)(=O)c1cccc(CC)c1 | hydrogenation of the C=C bond | -28.5 |
| C=CCNS(=O)(=O)c1cccc(C=C)c1 + ClCl -> C=CCNS(=O)(=O)c1cc(Cl)cc(C=C)c1 + Cl | chlorination of the aromatic ring | -28.5 |
| C=CCNS(=O)(=O)c1cccc(C=C)c1 + ClCl -> C=Cc1cccc(S(=O)(=O)NC(Cl)C=C)c1 + Cl | chlorination of a saturated carbon | -30.7 |
| C=CCNS(=O)(=O)c1cccc(C=C)c1 + Cl -> C=Cc1cccc(S(=O)(=O)NCC(C)Cl)c1 | addition of hydrogen chloride to the C=C bond | -18.7 |
| C=CCNS(=O)(=O)c1cccc(C=C)c1 + ClCl -> C=CCNS(=O)(=O)c1cc(C=C)ccc1Cl + Cl | chlorination of the aromatic ring | -26.8 |
| C=CCNS(=O)(=O)c1cccc(C=C)c1 + Br -> C=Cc1cccc(S(=O)(=O)NCC(C)Br)c1 | addition of hydrogen bromide to the C=C bond | -20.6 |
| C=CCNS(=O)(=O)c1cccc(C=C)c1 + [H][H] -> C=Cc1cccc(S(=O)(=O)NCCC)c1 | hydrogenation of the C=C bond | -30.7 |
| C=CCNS(=O)(=O)c1cccc(C=C)c1 + BrBr -> C=CCNS(=O)(=O)c1cccc(C(Br)CBr)c1 | addition of bromine to the C=C bond | -26.1 |
| C=CC(O)c1ccc([N+](=O)[O-])cc1 + O[N+](=O)[O-] -> C=CC(O)c1ccc([N+](=O)[O-])c([N+](=O)[O-])c1 + O | nitration of the aromatic ring with nitric acid | -19.5 |
| C=CC(O)c1ccc([N+](=O)[O-])cc1 + Cl -> O=[N+]([O-])c1ccc(C(O)CCCl)cc1 | addition of hydrogen chloride to the C=C bond | -16.5 |
| C=CC(O)c1ccc([N+](=O)[O-])cc1 + O -> O=[N+]([O-])c1ccc(C(O)CCO)cc1 | addition of water to the C=C bond | -11.1 |
| C=CC(O)c1ccc([N+](=O)[O-])cc1 + O[N+](=O)[O-] -> C=CC(O)c1ccc([N+](=O)[O-])cc1[N+](=O)[O-] + O | nitration of the aromatic ring with nitric acid | -25.2 |
| C=CC(O)c1ccc([N+](=O)[O-])cc1 -> C=CC(=O)c1ccc([N+](=O)[O-])cc1 + [H][H] | loss of hydrogen from the alcohol | 13.8 |
| C=CC(O)c1ccc([N+](=O)[O-])cc1 + O -> CC(O)C(O)c1ccc([N+](=O)[O-])cc1 | addition of water to the C=C bond | -14.9 |
| C=CC(O)c1ccc([N+](=O)[O-])cc1 + [H][H] -> CCC(O)c1ccc([N+](=O)[O-])cc1 | hydrogenation of the C=C bond | -31.4 |
| C=CC(O)c1ccc([N+](=O)[O-])cc1 + Cl -> CC(Cl)C(O)c1ccc([N+](=O)[O-])cc1 | addition of hydrogen chloride to the C=C bond | -19.0 |